**Computed conformers (gas phase, atoms numbered as in the SMILES, hydrogens last, ±0.004 eV)**

O=C(N[C@@H]1C[C@H]2CCCC[C@H]2N1)c1ccccc1:

conformer,shape,relative energy (eV)
1,O1-C2-N3-C4 -6°; C2-N3-C4-C5 -179°; O1-C2-C13-C14 -161°; C5 on C6 equatorial; N12 on C11 axial,0.000
2,O1-C2-N3-C4 5°; C2-N3-C4-C5 -70°; O1-C2-C13-C14 160°; C5 on C6 equatorial; N12 on C11 axial,0.005
3,O1-C2-N3-C4 -1°; C2-N3-C4-C5 175°; O1-C2-C13-C14 22°,0.098
4,O1-C2-N3-C4 0°; C2-N3-C4-C5 -86°; O1-C2-C13-C14 156°; C5 on C6 equatorial; N12 on C11 axial,0.108
5,O1-C2-N3-C4 -9°; C2-N3-C4-C5 63°; O1-C2-C13-C14 -156°; C5 on C6 equatorial; N12 on C11 axial,0.117

O=C(N[C@@H]1C[C@@H]2CCCC[C@@H]2O1)[C@H]1S[C@@H]2CNCC[C@@H]12:

conformer,shape,relative energy (eV)
1,O1-C2-N3-C4 3°; C2-N3-C4-C5 -79°; O1-C2-C13-S14 -176°; C5 on C6 equatorial; O12 on C11 axial; S14 on C15 equatorial; C13 on C20 equatorial,0.000
2,O1-C2-N3-C4 12°; C2-N3-C4-C5 -146°; O1-C2-C13-S14 -173°,0.146
3,O1-C2-N3-C4 15°; C2-N3-C4-C5 -159°; O1-C2-C13-S14 -180°,0.166
4,O1-C2-N3-C4 15°; C2-N3-C4-C5 -154°; O1-C2-C13-S14 -179°,0.180
5,O1-C2-N3-C4 3°; C2-N3-C4-C5 -88°; O1-C2-C13-S14 180°,0.188